Calculated reaction enthalpies from bond strengths (isolated molecules, 298.15 K, bond dissociation enthalpies in kJ/mol, ±2 kJ/mol)

O=Cc1cocc1Cl + OO → O=C(O)c1cocc1Cl + O
Broken: C-H in O=Cc1cocc1Cl 378.6, O-O in OO 209.5
Formed: C-O in O=C(O)c1cocc1Cl 455.0, H-O in O 496.4
ΔH = 588.1 - 951.4 = -363.3 kJ/mol